## Effects of one substituent (computed, isolated molecules, 298.15 K, ±0.02 eV)

### Addition of methanol to the carbonyl group with CO

{"substituent": "aminomethyl", "molecule": "NCC(=O)C1CC1", "product": "COC(O)(CN)C1CC1", "reaction_enthalpy_ev": -0.424}
{"substituent": "fluoromethyl", "molecule": "O=C(CF)C1CC1", "product": "COC(O)(CF)C1CC1", "reaction_enthalpy_ev": -0.333}
{"substituent": "cyclobutyl", "molecule": "O=C(C1CCC1)C1CC1", "product": "COC(O)(C1CCC1)C1CC1", "reaction_enthalpy_ev": -0.288}
{"substituent": "ethynyl", "molecule": "C#CC(=O)C1CC1", "product": "C#CC(O)(OC)C1CC1", "reaction_enthalpy_ev": -0.253}
{"substituent": "tert-butyl", "molecule": "CC(C)(C)C(=O)C1CC1", "product": "COC(O)(C1CC1)C(C)(C)C", "reaction_enthalpy_ev": -0.208}

### Bond dissociation enthalpy

{"substituent": "dihydroxyboryl", "molecule": "OB(O)C(Br)COC(F)(F)F", "product": "OB(O)[C](Br)COC(F)(F)F + [H]", "bond_dissociation_enthalpy_ev": 4.012}
{"substituent": "methylsulfonyl", "molecule": "CS(=O)(=O)C(Br)COC(F)(F)F", "product": "CS(=O)(=O)[C](Br)COC(F)(F)F + [H]", "bond_dissociation_enthalpy_ev": 4.219}
{"substituent": "fluoromethyl", "molecule": "FCC(Br)COC(F)(F)F", "product": "FC[C](Br)COC(F)(F)F + [H]", "bond_dissociation_enthalpy_ev": 4.295}
{"substituent": "H", "molecule": "FC(F)(F)OCCBr", "product": "FC(F)(F)OC[CH]Br + [H]", "bond_dissociation_enthalpy_ev": 4.329}
{"substituent": "trifluoromethoxy", "molecule": "FC(F)(F)OCC(Br)OC(F)(F)F", "product": "FC(F)(F)OC[C](Br)OC(F)(F)F + [H]", "bond_dissociation_enthalpy_ev": 4.346}

### Deprotonation enthalpy

{"substituent": "carboxy", "molecule": "CC#CCC(=O)O", "product": "CC#C[CH-]C(=O)O", "deprotonation_enthalpy_ev": 15.330}
{"substituent": "acetyl", "molecule": "CC#CCC(C)=O", "product": "CC#C[CH-]C(C)=O", "deprotonation_enthalpy_ev": 15.340}
{"substituent": "methylsulfonyl", "molecule": "CC#CCS(C)(=O)=O", "product": "CC#C[CH-]S(C)(=O)=O", "deprotonation_enthalpy_ev": 15.359}
{"substituent": "cyano", "molecule": "CC#CCC#N", "product": "CC#C[CH-]C#N", "deprotonation_enthalpy_ev": 15.406}
{"substituent": "methoxycarbonyl", "molecule": "CC#CCC(=O)OC", "product": "CC#C[CH-]C(=O)OC", "deprotonation_enthalpy_ev": 15.483}